Conformers (computed, isolated molecules, atoms numbered as in the SMILES, hydrogens last, machine-learned potential, ±0.4 kJ/mol)

**CS[C@]1(S)Cc2c(C)ccc(C(C)(C)C)c2O[C@@H]1O**

| conformer | shape | ΔE (kJ/mol) |
| --- | --- | --- |
| 1 | C1-S2-C3-S4 -63°; S2-C3-S4-H23 168°; C10-C11-C12-C13 0°; O17-C18-O19-H41 -161° | 0.0 |
| 2 | C1-S2-C3-S4 44°; S2-C3-S4-H23 63°; C10-C11-C12-C13 0°; O17-C18-O19-H41 -66° | 0.6 |
| 3 | C1-S2-C3-S4 68°; S2-C3-S4-H23 -168°; C10-C11-C12-C13 -120°; O17-C18-O19-H41 59° | 3.8 |
| 4 | C1-S2-C3-S4 159°; S2-C3-S4-H23 142°; C10-C11-C12-C13 -119°; O17-C18-O19-H41 -76° | 4.3 |
| 5 | C1-S2-C3-S4 160°; S2-C3-S4-H23 161°; C10-C11-C12-C13 0°; O17-C18-O19-H41 58° | 4.8 |

**OCc1ccc(C2CC2)cn1**

| conformer | shape | ΔE (kJ/mol) |
| --- | --- | --- |
| 1 | H12-O1-C2-C3 -1°; O1-C2-C3-C4 -179°; C5-C6-C7-C8 -35°; hydrogen bond O1-H···N11 1.97 Å | 0.0 |
| 2 | H12-O1-C2-C3 -1°; O1-C2-C3-C4 -179°; C5-C6-C7-C8 -126°; hydrogen bond O1-H···N11 1.97 Å | 3.9 |
| 3 | H12-O1-C2-C3 -2°; O1-C2-C3-C4 -178°; C5-C6-C7-C8 -33°; hydrogen bond O1-H···N11 1.98 Å | 4.6 |
| 4 | H12-O1-C2-C3 180°; O1-C2-C3-C4 -2°; C5-C6-C7-C8 -134° | 13.3 |

**COCC(C)(C)c1nncc([N+](=O)[O-])c1Cl**

| conformer | shape | ΔE (kJ/mol) |
| --- | --- | --- |
| 1 | C1-O2-C3-C4 -179°; O2-C3-C4-C5 80°; C3-C4-C7-N8 129°; C10-C11-N12-O13 -126° | 0.0 |
| 2 | C1-O2-C3-C4 -180°; O2-C3-C4-C5 79°; C3-C4-C7-N8 127°; C10-C11-N12-O13 -59° | 0.2 |
| 3 | C1-O2-C3-C4 180°; O2-C3-C4-C5 -60°; C3-C4-C7-N8 -1°; C10-C11-N12-O13 -57° | 1.1 |
| 4 | C1-O2-C3-C4 -161°; O2-C3-C4-C5 -173°; C3-C4-C7-N8 11°; C10-C11-N12-O13 -125° | 4.2 |

**CC(=O)O[C@H](CS(C)(=O)=O)c1ccccc1**

| conformer | shape | ΔE (kJ/mol) |
| --- | --- | --- |
| 1 | C1-C2-O4-C5 172°; C2-O4-C5-C6 -105°; O4-C5-C6-S7 63°; C5-C6-S7-C8 59°; O4-C5-C11-C12 41° | 0.0 |
| 2 | C1-C2-O4-C5 -177°; C2-O4-C5-C6 -159°; O4-C5-C6-S7 172°; C5-C6-S7-C8 81°; O4-C5-C11-C12 -130° | 1.9 |
| 3 | C1-C2-O4-C5 -178°; C2-O4-C5-C6 -81°; O4-C5-C6-S7 177°; C5-C6-S7-C8 84°; O4-C5-C11-C12 50° | 3.6 |
| 4 | C1-C2-O4-C5 -179°; C2-O4-C5-C6 -78°; O4-C5-C6-S7 148°; C5-C6-S7-C8 -77°; O4-C5-C11-C12 -137° | 6.3 |
| 5 | C1-C2-O4-C5 177°; C2-O4-C5-C6 -74°; O4-C5-C6-S7 -65°; C5-C6-S7-C8 -80°; O4-C5-C11-C12 22° | 7.8 |

**CC(=O)Nc1c[nH]c(NO)c1**

| conformer | shape | ΔE (kJ/mol) |
| --- | --- | --- |
| 1 | C1-C2-N4-C5 -179°; C2-N4-C5-C6 0°; N7-C8-N9-O10 93°; C8-N9-O10-H19 -126° | 0.0 |
| 2 | C1-C2-N4-C5 -180°; C2-N4-C5-C6 -3°; N7-C8-N9-O10 -93°; C8-N9-O10-H19 126° | 0.0 |
| 3 | C1-C2-N4-C5 -180°; C2-N4-C5-C6 -179°; N7-C8-N9-O10 86°; C8-N9-O10-H19 -131° | 7.0 |
| 4 | C1-C2-N4-C5 -178°; C2-N4-C5-C6 175°; N7-C8-N9-O10 -84°; C8-N9-O10-H19 -47° | 10.7 |
| 5 | C1-C2-N4-C5 1°; C2-N4-C5-C6 3°; N7-C8-N9-O10 -89°; C8-N9-O10-H19 129° | 16.2 |

**CC[C@H](Nc1ccco1)C(=O)O**

| conformer | shape | ΔE (kJ/mol) |
| --- | --- | --- |
| 1 | C1-C2-C3-N4 64°; C2-C3-N4-C5 88°; C3-N4-C5-C6 -15°; C2-C3-C10-O11 126°; C3-C10-O12-H23 -179° | 0.0 |
| 2 | C1-C2-C3-N4 58°; C2-C3-N4-C5 168°; C3-N4-C5-C6 -18°; C2-C3-C10-O11 98°; C3-C10-O12-H23 177° | 2.8 |
| 3 | C1-C2-C3-N4 62°; C2-C3-N4-C5 100°; C3-N4-C5-C6 141°; C2-C3-C10-O11 123°; C3-C10-O12-H23 -180°; hydrogen bond N4-H···O11 2.15 Å | 3.3 |
| 4 | C1-C2-C3-N4 62°; C2-C3-N4-C5 154°; C3-N4-C5-C6 19°; C2-C3-C10-O11 -73°; C3-C10-O12-H23 4° | 5.6 |